# Bonds broken and formed (calculated, gas phase, 298.15 K, bond dissociation enthalpies in kJ/mol, ±1.8 kJ/mol)

C#CC(Br)CCl + methane (C) -> C#CC(Br)C(C)Cl + hydrogen ([H][H])
Broken: C-H in C#CC(Br)CCl 402, C-H in methane (C) 438
Formed: C-C in C#CC(Br)C(C)Cl 367, H-H in hydrogen ([H][H]) 435
ΔH = 840 - 802 = 38 kJ/mol